Calculated geometry and vibrations (gas phase, Å, at the energy minimum)

**CN(c1cnc[nH]1)c1nnns1, C5H6N6S**

Harmonic vibrations (cm^-1): 58, 72, 115, 134, 164, 252, 289, 332, 353, 386, 541, 578, 608, 622, 654, 667, 719, 724, 784, 802, 826, 931, 940, 1017, 1083, 1121, 1144, 1152, 1165, 1191, 1263, 1279, 1318, 1356, 1416, 1452, 1473, 1497, 1513, 1515, 1569, 1639, 3043, 3124, 3151, 3268, 3271, 3571
Zero-point energy: 335.8 kJ/mol
Entropy at 298.15 K (vibrations below 60 cm^-1 counted as 60): 421.5 J/(mol K)
Rotational constants (GHz): 2.099, 0.549, 0.437

18
CN(c1cnc[nH]1)c1nnns1
C 0.3802 -0.6541 1.9227
N 0.3881 -0.1160 0.5734
C -0.7138 -0.4384 -0.2297
C -1.8265 -1.1862 0.0621
N -2.6410 -1.2490 -1.0453
C -2.0296 -0.5529 -1.9703
N -0.8483 -0.0384 -1.5299
C 1.3117 0.7991 0.2192
N 1.3842 1.3614 -0.9795
N 2.4197 2.2206 -1.0563
N 3.1335 2.3618 -0.0157
S 2.5535 1.3862 1.2511
H 1.3970 -0.6776 2.3073
H 0.0047 -1.6729 1.8895
H -0.2482 -0.0567 2.5838
H -2.0917 -1.6694 0.9846
H -2.3864 -0.3830 -2.9704
H -0.1873 0.5655 -1.9965

**CN(c1cncc(N)n1)c1nnncc1/N=N/CC1(F)CC1, C12H14FN9**

Harmonic vibrations (cm^-1): 33, 48, 57, 75, 78, 84, 86, 97, 136, 152, 182, 217, 222, 248, 268, 287, 324, 342, 349, 355, 364, 396, 410, 430, 473, 482, 502, 548, 559, 578, 598, 621, 646, 686, 708, 713, 743, 762, 770, 806, 831, 848, 896, 913, 918, 932, 961, 962, 994, 1002, 1013, 1020, 1033, 1053, 1080, 1092, 1100, 1121, 1153, 1164, 1175, 1188, 1199, 1215, 1236, 1254, 1298, 1306, 1327, 1348, 1355, 1383, 1405, 1434, 1459, 1462, 1465, 1478, 1501, 1509, 1515, 1525, 1553, 1584, 1595, 1610, 1626, 1659, 3042, 3045, 3107, 3113, 3152, 3156, 3173, 3193, 3199, 3219, 3245, 3256, 3578, 3692
Zero-point energy: 719.9 kJ/mol
Entropy at 298.15 K (vibrations below 60 cm^-1 counted as 60): 602.2 J/(mol K)
Rotational constants (GHz): 0.463, 0.234, 0.206

36
CN(c1cncc(N)n1)c1nnncc1/N=N/CC1(F)CC1
C -2.8822 1.8306 0.1123
N -2.0490 0.6684 -0.1776
C -0.8639 0.8684 -0.8792
C -0.2628 2.1252 -0.9381
N 0.8435 2.3181 -1.6636
C 1.3436 1.2834 -2.3150
C 0.7424 0.0144 -2.2382
N 1.2428 -1.0566 -2.9356
N -0.3606 -0.1815 -1.5290
C -2.5403 -0.5976 0.0568
N -3.8762 -0.7222 -0.0342
N -4.4813 -1.8823 0.0837
N -3.8015 -3.0042 0.2355
C -2.4828 -2.9152 0.4180
C -1.7821 -1.7255 0.4121
N -0.4416 -1.8425 0.8718
N 0.0669 -0.7823 1.2825
C 1.4040 -1.0019 1.8370
C 2.4170 -0.1654 1.1237
F 2.7013 -0.6743 -0.1250
C 2.4512 1.3135 1.2509
C 3.5603 0.4607 1.8410
H -3.8409 1.4842 0.4752
H -2.4044 2.4493 0.8713
H -3.0375 2.4211 -0.7889
H -0.6569 2.9785 -0.4093
H 2.2379 1.4402 -2.9042
H 0.9108 -1.9464 -2.6026
H 2.2304 -1.0344 -3.1197
H -1.9598 -3.8398 0.6206
H 1.6718 -2.0590 1.7898
H 1.3621 -0.6759 2.8772
H 2.6799 1.8703 0.3559
H 1.7362 1.7741 1.9155
H 4.5032 0.4640 1.3170
H 3.6186 0.3429 2.9123

**CN(c1cncc2c1OCC2)[C@]12CNCS[C@H]1CCCS2, C15H21N3OS2**

Harmonic vibrations (cm^-1): 26, 50, 78, 90, 118, 129, 142, 165, 172, 184, 212, 227, 252, 262, 283, 306, 310, 333, 336, 365, 405, 416, 438, 452, 502, 510, 542, 555, 586, 608, 627, 632, 685, 699, 708, 746, 767, 772, 782, 837, 854, 858, 865, 885, 911, 925, 943, 966, 970, 992, 998, 1009, 1021, 1050, 1060, 1084, 1098, 1110, 1124, 1145, 1149, 1160, 1176, 1181, 1193, 1213, 1222, 1240, 1242, 1261, 1270, 1278, 1282, 1299, 1302, 1323, 1326, 1335, 1347, 1358, 1368, 1379, 1386, 1392, 1447, 1463, 1476, 1480, 1488, 1491, 1492, 1499, 1504, 1507, 1516, 1524, 1528, 1630, 1642, 3016, 3034, 3051, 3052, 3055, 3058, 3060, 3071, 3075, 3085, 3092, 3107, 3113, 3115, 3119, 3124, 3135, 3145, 3171, 3176, 3507
Zero-point energy: 926.6 kJ/mol
Entropy at 298.15 K (vibrations below 60 cm^-1 counted as 60): 575.3 J/(mol K)
Rotational constants (GHz): 0.455, 0.224, 0.210

42
CN(c1cncc2c1OCC2)[C@]12CNCS[C@H]1CCCS2
C 1.4529 -0.4287 2.0410
N 0.9424 -0.6539 0.6880
C 1.3353 0.3700 -0.2211
C 1.8130 0.0289 -1.4954
N 2.1858 0.8869 -2.4450
C 2.1424 2.1944 -2.1487
C 1.7389 2.6529 -0.9127
C 1.3356 1.7359 0.0535
O 1.0005 2.3179 1.2284
C 0.8719 3.7363 0.9710
C 1.6828 4.0262 -0.2986
C -0.4584 -1.0742 0.6250
C -0.6863 -2.2245 1.6272
N 0.1095 -3.4162 1.3931
C -0.2726 -4.0541 0.1596
S 0.0056 -3.0322 -1.3242
C -0.8542 -1.5102 -0.8064
C -2.3702 -1.5822 -1.0035
C -2.9811 -0.1834 -1.1697
C -2.2049 0.8765 -0.3911
S -1.6469 0.2442 1.2067
H 2.4276 0.0452 1.9605
H 1.5882 -1.3769 2.5592
H 0.8046 0.2193 2.6375
H 1.8809 -1.0249 -1.7366
H 2.4562 2.8766 -2.9288
H 1.2233 4.2579 1.8553
H -0.1883 3.9443 0.8201
H 1.1959 4.7661 -0.9296
H 2.6855 4.3839 -0.0616
H -0.5166 -1.8621 2.6394
H -1.7364 -2.5089 1.5776
H 1.0909 -3.1659 1.3435
H 0.3123 -4.9568 -0.0022
H -1.3249 -4.3297 0.2222
H -0.4652 -0.7753 -1.5123
H -2.8304 -2.0902 -0.1562
H -2.5769 -2.1852 -1.8857
H -4.0179 -0.1992 -0.8340
H -2.9851 0.0953 -2.2260
H -1.3402 1.2326 -0.9514
H -2.8253 1.7435 -0.1681

**CN(c1cnccc1C=O)[C@H]1COc2cnccc21, C14H13N3O2**

Harmonic vibrations (cm^-1): 27, 36, 67, 87, 112, 120, 179, 206, 218, 263, 271, 280, 304, 320, 378, 385, 420, 452, 486, 514, 547, 564, 595, 612, 640, 661, 740, 755, 759, 779, 840, 848, 851, 858, 876, 920, 930, 938, 977, 987, 994, 1029, 1037, 1054, 1062, 1072, 1140, 1154, 1163, 1166, 1204, 1210, 1231, 1240, 1252, 1262, 1263, 1278, 1294, 1338, 1340, 1380, 1401, 1407, 1448, 1455, 1466, 1498, 1507, 1519, 1521, 1534, 1603, 1631, 1633, 1644, 1747, 2979, 3006, 3065, 3100, 3109, 3141, 3142, 3182, 3186, 3190, 3195, 3200, 3209
Zero-point energy: 662.0 kJ/mol
Entropy at 298.15 K (vibrations below 60 cm^-1 counted as 60): 519.8 J/(mol K)
Rotational constants (GHz): 0.675, 0.280, 0.235

32
CN(c1cnccc1C=O)[C@H]1COc2cnccc21
C -0.0640 -1.9786 -0.6857
N 0.3432 -1.0538 0.3661
C -0.6866 -0.6402 1.2409
C -2.0447 -0.7089 0.9050
N -3.0303 -0.2918 1.6991
C -2.7010 0.2277 2.8855
C -1.3919 0.3138 3.3328
C -0.3662 -0.1409 2.5117
C 1.0211 -0.1813 3.0400
O 1.3745 0.4281 4.0241
C 1.1808 0.0567 -0.1231
C 2.5015 -0.4262 -0.7453
O 2.3471 -0.3858 -2.1799
C 1.2928 0.4369 -2.4307
C 0.9044 0.8882 -3.6831
N -0.1630 1.6797 -3.8184
C -0.8513 2.0270 -2.7259
C -0.5294 1.6077 -1.4356
C 0.5804 0.7917 -1.2985
H -0.5907 -2.8146 -0.2319
H 0.8249 -2.3609 -1.1827
H -0.7050 -1.5233 -1.4473
H -2.3509 -1.1148 -0.0489
H -3.5207 0.5747 3.4994
H -1.1522 0.6999 4.3133
H 1.7167 -0.8383 2.4961
H 1.3763 0.7195 0.7162
H 3.3157 0.2473 -0.4784
H 2.7540 -1.4423 -0.4560
H 1.4470 0.6171 -4.5783
H -1.7030 2.6727 -2.8912
H -1.1294 1.9129 -0.5894